# Conformers, computed (isolated molecules, atoms numbered as in the SMILES, hydrogens last, ±0.1 kcal/mol)

## CS(=O)(=O)CNC(=O)[C@@H](N)S

| conformer | shape | energy above the lowest (kcal/mol) |
| --- | --- | --- |
| 1 | C1-S2-C5-N6 -68°; S2-C5-N6-C7 97°; C5-N6-C7-O8 4°; N6-C7-C9-N10 14°; C7-C9-N10-H19 81° | 0.00 |
| 2 | C1-S2-C5-N6 69°; S2-C5-N6-C7 -96°; C5-N6-C7-O8 -2°; N6-C7-C9-N10 14°; C7-C9-N10-H19 -158° | 0.46 |
| 3 | C1-S2-C5-N6 68°; S2-C5-N6-C7 -96°; C5-N6-C7-O8 -3°; N6-C7-C9-N10 -146°; C7-C9-N10-H19 -43° | 1.40 |

## CS(=O)(=O)CNC(=O)[C@@H](N)S(C)(=O)=O

| conformer | shape | energy above the lowest (kcal/mol) |
| --- | --- | --- |
| 1 | C1-S2-C5-N6 -67°; S2-C5-N6-C7 101°; C5-N6-C7-O8 9°; N6-C7-C9-N10 8°; C7-C9-N10-H22 74° | 0.00 |
| 2 | C1-S2-C5-N6 -65°; S2-C5-N6-C7 -92°; C5-N6-C7-O8 -15°; N6-C7-C9-N10 -177°; C7-C9-N10-H22 -19°; hydrogen bond N6-H···O14 1.99 Å; hydrogen bond N10-H···O8 2.14 Å | 0.85 |
| 3 | C1-S2-C5-N6 -61°; S2-C5-N6-C7 -91°; C5-N6-C7-O8 -11°; N6-C7-C9-N10 162°; C7-C9-N10-H22 34°; hydrogen bond N6-H···O14 2.28 Å | 0.95 |
| 4 | C1-S2-C5-N6 69°; S2-C5-N6-C7 -98°; C5-N6-C7-O8 0°; N6-C7-C9-N10 6°; C7-C9-N10-H22 78° | 1.79 |
| 5 | C1-S2-C5-N6 61°; S2-C5-N6-C7 -99°; C5-N6-C7-O8 -5°; N6-C7-C9-N10 -179°; C7-C9-N10-H22 23°; hydrogen bond N6-H···O13 2.10 Å | 1.84 |

## CS(=O)(=O)CNC(=O)[C@@H](N)[N+](=O)[O-]

| conformer | shape | energy above the lowest (kcal/mol) |
| --- | --- | --- |
| 1 | C1-S2-C5-N6 67°; S2-C5-N6-C7 -107°; C5-N6-C7-O8 -8°; N6-C7-C9-N10 134°; C7-C9-N10-H21 169° | 0.00 |
| 2 | C1-S2-C5-N6 -69°; S2-C5-N6-C7 94°; C5-N6-C7-O8 9°; N6-C7-C9-N10 21°; C7-C9-N10-H21 71° | 0.19 |
| 3 | C1-S2-C5-N6 72°; S2-C5-N6-C7 -96°; C5-N6-C7-O8 -3°; N6-C7-C9-N10 25°; C7-C9-N10-H21 72° | 1.20 |
| 4 | C1-S2-C5-N6 -168°; S2-C5-N6-C7 98°; C5-N6-C7-O8 15°; N6-C7-C9-N10 39°; C7-C9-N10-H21 -172° | 3.80 |

## CS(=O)(=O)CNC(=O)[C@@H](N)c1cccs1

| conformer | shape | energy above the lowest (kcal/mol) |
| --- | --- | --- |
| 1 | C1-S2-C5-N6 -62°; S2-C5-N6-C7 95°; C5-N6-C7-O8 10°; N6-C7-C9-N10 -27°; C7-C9-N10-H23 -70° | 0.00 |
| 2 | C1-S2-C5-N6 -70°; S2-C5-N6-C7 95°; C5-N6-C7-O8 4°; N6-C7-C9-N10 11°; C7-C9-N10-H23 -156°; hydrogen bond N6-H···N10 2.12 Å | 2.23 |
| 3 | C1-S2-C5-N6 63°; S2-C5-N6-C7 -99°; C5-N6-C7-O8 -12°; N6-C7-C9-N10 150°; C7-C9-N10-H23 156° | 2.48 |
| 4 | C1-S2-C5-N6 -66°; S2-C5-N6-C7 101°; C5-N6-C7-O8 2°; N6-C7-C9-N10 -119°; C7-C9-N10-H23 -51° | 3.08 |